Reaction enthalpies from bond strengths, computed (gas phase, 298.15 K, bond dissociation enthalpies in kJ/mol, ±1.8 kJ/mol)

propargylacetylene, C#CCC#C + bromine, BrBr → C#CCBr + bromoacetylene, C#CBr; broken C-C in propargylacetylene, C#CCC#C 463.3, Br-Br in bromine, BrBr 192.5; formed C-Br in C#CCBr 236.6, C-Br in bromoacetylene, C#CBr 398.6; ΔH 655.8 - 635.2 = 20.6 kJ/mol

(2-oxopropyl)acetylene, C#CCC(C)=O + ammonia, N → C#CCC(N)=O + methane, C; broken C-C in (2-oxopropyl)acetylene, C#CCC(C)=O 359.2, N-H in ammonia, N 448.6; formed C-N in C#CCC(N)=O 424.4, C-H in methane, C 438.0; ΔH 807.8 - 862.4 = -54.6 kJ/mol

chloromethylacetylene, C#CCCl + hydrogen, [H][H] → propyne, C#CC + hydrogen chloride, Cl; broken C-Cl in chloromethylacetylene, C#CCCl 291.3, H-H in hydrogen, [H][H] 435.4; formed C-H in propyne, C#CC 382.9, Cl-H in hydrogen chloride, Cl 431.1; ΔH 726.7 - 814.0 = -87.3 kJ/mol

hydroxymethylacetylene, C#CCO + hydrogen bromide, Br → bromoacetylene, C#CBr + methanol, CO; broken C-C in hydroxymethylacetylene, C#CCO 499.7, Br-H in hydrogen bromide, Br 364.7; formed C-Br in bromoacetylene, C#CBr 398.6, C-H in methanol, CO 401.6; ΔH 864.4 - 800.2 = 64.2 kJ/mol